Bond dissociation enthalpies of BrCCc1ccco1 (calculated, gas phase, 298.15 K, from a machine-learned potential, ±0.02 eV)

bond: radicals formed; bond dissociation enthalpy (eV)
- C-H: BrCCc1[c]cco1 + [H]; 5.206
- C-H: BrCCc1c[c]co1 + [H]; 5.203
- C-H: BrCCc1cc[c]o1 + [H]; 5.201
- C-C: [CH2]CBr + [c]1ccco1; 4.763
- C-H: Br[CH]Cc1ccco1 + [H]; 4.321
- C-H: BrC[CH]c1ccco1 + [H]; 3.630
- C-C: [CH2]Br + [CH2]c1ccco1; 3.234
- C-Br: [Br] + [CH2]Cc1ccco1; 3.109